**Geometry (computed, isolated molecules, Å, at the energy minimum)**

38
C11H22N2O2S
H -2.1123 -1.4429 2.3158
H -1.0610 0.3795 -2.2582
O -2.0901 -2.4698 0.0580
H 1.9469 1.9836 -0.8441
H 1.2347 0.6807 3.1289
H -0.3981 -1.5981 -3.5398
H -1.6500 1.5186 -0.5203
H -0.4970 -0.9569 2.5231
S -0.8695 -1.9226 0.5727
N -1.1408 -1.6688 2.1575
H 0.3279 2.3802 -0.2919
H -2.0698 0.7340 2.3515
C -1.0028 -0.5875 -1.7536
N 0.6405 0.5772 2.3182
C -0.6103 -0.3025 -0.2798
H 2.0681 -1.5417 -3.0069
C 1.5056 0.2516 1.1777
C -0.0354 -1.4815 -2.5176
C -1.6540 0.7231 0.2253
C -0.2202 1.7508 2.1916
H -2.1910 2.2822 1.5710
H 2.7966 -0.1337 -1.0804
C 0.8640 0.2286 -0.2265
H -2.0055 -1.0104 -1.7618
C 1.8250 -0.6361 -1.0808
H 1.9573 -1.5996 -0.5959
C 0.9101 1.6458 -0.8372
H -0.0098 -2.4760 -2.0708
H 1.3588 0.0558 -3.0826
C 1.3607 -0.8760 -2.5112
C -1.5834 1.3751 1.6173
H 2.3536 0.9458 1.1137
H 0.2543 2.5558 1.6249
H -2.6336 0.2479 0.1295
H 1.9120 -0.7398 1.3804
H 0.5599 1.6526 -1.8664
H -0.3896 2.1415 3.1957
O 0.3479 -2.6662 0.4731

Structure: C[C@]12CCCC[C@]1(S(N)(=O)=O)CCCNC2

38
C11H22N2O2S
H 2.3452 1.6057 2.6223
C -1.9620 -0.9787 0.0520
H -2.3787 1.4083 -2.4030
H 1.1240 -1.7939 1.3549
H -2.8747 0.9856 -0.0268
H 2.9097 -1.9255 -1.8315
H -0.0085 -2.7338 0.3505
H 0.0886 1.4304 -2.2459
H -1.0272 1.3311 1.3504
H 2.4584 2.5222 0.5041
H -0.4721 -2.2118 1.9614
C 0.0845 -1.9204 1.0686
C -0.5132 1.0601 -1.4167
H -0.6822 1.9024 -0.7462
H 0.7434 2.5821 0.2745
H 0.4441 0.4306 3.4189
O 1.3724 -0.4632 -3.0055
O -0.2276 -2.1481 -2.1343
H -1.9155 -1.8505 -0.5982
C 0.3157 0.0161 -0.6353
H -3.6771 -0.2306 -1.0010
H 1.8570 -2.9804 -1.0541
C -2.6973 0.1315 -0.6869
H 2.2282 -0.0724 0.3872
C 1.6493 0.6612 -0.1703
H -2.5220 -1.2766 0.9429
H 2.2092 0.8912 -1.0784
H 0.9073 2.6248 2.5868
C 1.5428 1.9485 0.6524
C -1.8816 0.5851 -1.8879
H -1.3884 -0.0501 2.3632
S 0.8257 -1.2043 -1.9076
N 0.6090 0.5160 2.4283
C 1.3671 1.7255 2.1536
H -1.7854 -0.2327 -2.6025
C -0.6365 0.3654 1.6894
N 2.0969 -2.0178 -1.2394
C -0.5285 -0.6330 0.5103

Structure: C[C@]12CCCC[C@@]1(S(N)(=O)=O)CCCNC2

40
C13H22N2O3
H -2.2285 0.6832 3.6101
H -2.6514 2.3426 1.7616
N 1.9745 -1.4013 0.0632
H 0.5673 -1.7498 -1.3839
O 1.4366 -0.7175 -3.5381
H 1.4522 1.3426 -3.4432
H -2.8859 -0.0499 2.1701
C -2.0004 0.4465 2.5702
H 0.1867 0.5810 -4.4228
O 1.7525 0.8923 1.9700
C 0.6392 0.3838 -1.0377
H 0.0132 -0.0800 3.1221
C 1.3149 -0.9878 -1.1593
H -0.9964 2.3359 2.3206
C 0.7354 0.5122 -3.4862
C 2.2183 -0.9552 -2.3781
H 0.6502 -2.6892 1.0187
H -1.2024 -1.6616 -0.7071
H -0.9929 -0.1418 -2.3764
H 1.4415 1.1274 -1.0996
H 2.7080 -1.9153 -2.5197
H -1.0285 2.4216 -0.1272
H -1.5289 -2.4775 0.8122
H -1.0558 -1.4583 2.9623
C 0.9831 -1.6525 1.1137
C -0.0166 0.5899 0.3591
C -1.7450 1.7374 1.7948
C -1.2580 1.4808 0.3680
H 1.4821 -1.5561 2.0738
H -0.6748 1.5944 -2.2899
H -2.3708 -0.9918 0.4119
H 2.6124 -0.6801 0.3761
C -1.4128 -1.4990 0.3458
O 1.1623 2.5926 0.7891
C -0.7949 -0.4933 2.5203
H 2.9866 -0.1771 -2.2689
N 1.0520 1.4230 1.1219
C -0.2057 0.6093 -2.2878
C -0.2881 -0.7474 1.0888
H -2.0312 0.9860 -0.2186

Structure: C[C@]12CCCC[C@]1([N+](=O)[O-])[C@@H]1CCOC[C@H]1NC2

33
C11H19NO2
H -0.9275 2.8388 2.0097
O -2.8417 0.5293 1.8918
H 1.9097 -0.1231 0.3794
H -1.8160 -0.1587 -0.6291
H 2.3571 -2.5196 0.5915
H 2.3737 -0.7696 -1.1778
H -1.3286 -2.4422 -0.1645
H 0.4971 3.8756 0.1134
H -0.1335 -1.9946 -2.2557
C 0.2973 -0.2238 -1.0601
C -1.0098 -1.7185 0.5911
N 0.3982 3.0354 0.6679
C -0.2908 1.9825 -0.0826
H -0.8907 -0.5158 -2.8420
H 0.5898 -1.5580 2.0368
C 0.0117 -0.9224 -2.3835
C -0.8906 -0.3499 -0.0745
H 0.1585 0.6468 1.5338
H -1.2095 2.4336 -0.4629
H 1.1714 -2.8984 -0.6407
H -1.7991 -1.6778 1.3401
C 0.3035 -2.1993 1.1978
O -1.7337 2.3971 2.3516
C -1.8634 1.2096 1.7369
C 1.5806 -0.7890 -0.4254
H 1.3326 2.7319 0.9161
H 0.8394 -0.7785 -3.0800
H 0.1726 -3.2014 1.6076
H 0.0419 1.6247 -2.2044
C 0.4583 1.3023 -1.2492
C -0.6858 0.8351 0.8609
H 1.5132 1.5862 -1.2484
C 1.4140 -2.1886 0.1543

Structure: C[C@]12CCCC[C@H]1[C@H](C(=O)O)[C@@H](N)C2

33
C11H19NO2
C 0.1024 -1.3741 -1.0651
C 0.8693 -2.5004 -0.3869
H 0.9093 2.3063 1.0125
C 1.1912 -1.0713 1.6414
H -0.9631 -1.4887 -0.8414
C 0.5846 0.1449 0.9371
N -1.9578 2.4328 0.3432
H -2.4118 2.8334 -0.4700
O 0.1382 1.0307 -3.3162
C 1.3761 1.3849 1.3573
H -1.4124 -0.5821 1.4322
H -0.3621 -2.5518 1.3693
H 2.2775 -1.0315 1.5091
H -2.3399 0.4675 -0.3748
H 1.0084 -0.9821 2.7157
H 1.5825 0.1810 -1.0065
H 1.4282 1.4360 2.4462
C -0.9074 0.3674 1.2545
H 2.3964 1.3414 0.9722
H 1.2367 -3.2205 1.6201
H 0.2022 -1.4404 -2.1501
H -0.2644 0.9881 -4.1931
C -0.8850 1.0215 -2.4335
O -2.0348 0.9665 -2.7898
H 0.1090 2.0779 -0.9378
H 1.9322 -2.4195 -0.6347
H -2.6654 2.4016 1.0671
C -1.5212 1.0703 0.0263
C 0.6945 -2.4149 1.1230
C -0.3961 1.1128 -1.0173
H -1.0281 0.9764 2.1517
C 0.5838 0.0023 -0.6007
H 0.5273 -3.4664 -0.7606

Structure: C[C@]12CCCC[C@H]1[C@@H](C(=O)O)[C@H](N)C2

33
C11H19NO2
C 0.7262 0.4147 0.1011
C 0.0577 -1.3310 1.8581
H -0.1502 2.3532 -0.0829
C 0.5461 -2.4345 0.9300
H 0.8542 -1.1089 2.5763
C -0.4919 1.0494 2.2261
H -2.2233 1.6810 -0.7346
C 1.2169 -0.7427 -0.7733
H -1.6292 0.8136 -2.8847
H 0.4078 -1.0639 -1.4324
H 2.1825 2.5455 -2.6629
C -0.0720 1.4543 -0.7021
C -1.6124 -0.1331 0.3206
H 1.5864 0.8761 0.5933
H 0.4601 1.2660 2.7135
H 2.5226 -1.6218 0.7012
H 2.0570 -2.7174 -0.5908
C -0.3190 -0.0259 1.1509
H -1.7117 -1.1322 -0.1051
H -2.4910 0.0519 0.9402
H -1.1895 0.6992 2.9889
O -0.0304 2.2929 -2.9722
C -1.4965 0.8705 -0.8485
H -2.5815 -0.2779 -2.1284
C 0.5519 1.9766 -1.9645
H 2.0226 -0.3812 -1.4131
H -0.2672 -2.7782 0.2854
H -0.8909 1.9824 1.8281
H -0.8002 -1.6709 2.4453
C 1.6872 -1.9249 0.0613
N -1.6681 0.1574 -2.1152
H 0.8620 -3.2947 1.5222
O 1.8836 2.1544 -1.8319

Structure: C[C@]12CCCC[C@H]1[C@@H](C(=O)O)[C@@H](N)C2